Calculated conformers (isolated molecules, atoms numbered as in the SMILES, hydrogens last, ±0.1 kcal/mol):

**C[C@](CCO)(CC(N)=O)n1cccn1**

conformer: shape, ΔE (kcal/mol)
- 1: C1-C2-C3-C4 -51°; C2-C3-C4-O5 -52°; C3-C4-O5-H22 -45°; C1-C2-C6-C7 165°; C2-C6-C7-N8 93°; hydrogen bond O5-H···O9 1.86 Å; hydrogen bond N8-H···N14 2.10 Å, 0.00
- 2: C1-C2-C3-C4 -167°; C2-C3-C4-O5 86°; C3-C4-O5-H22 -94°; C1-C2-C6-C7 -164°; C2-C6-C7-N8 82°; hydrogen bond O5-H···O9 1.79 Å; hydrogen bond N8-H···N14 2.14 Å, 1.76
- 3: C1-C2-C3-C4 -174°; C2-C3-C4-O5 -76°; C3-C4-O5-H22 68°; C1-C2-C6-C7 -51°; C2-C6-C7-N8 -86°; hydrogen bond O5-H···N14 1.99 Å; hydrogen bond N8-H···N14 2.27 Å, 1.94
- 4: C1-C2-C3-C4 76°; C2-C3-C4-O5 -67°; C3-C4-O5-H22 -178°; C1-C2-C6-C7 -57°; C2-C6-C7-N8 -88°; hydrogen bond N8-H···N14 2.29 Å, 2.51
- 5: C1-C2-C3-C4 74°; C2-C3-C4-O5 94°; C3-C4-O5-H22 -43°; C1-C2-C6-C7 -63°; C2-C6-C7-N8 -94°; hydrogen bond O5-H···N14 2.11 Å, 2.82

**C=Cc1ccc2cc([N+](=O)[O-])oc2c1**

- 1: C1-C2-C3-C4 0°; C7-C8-N9-O10 0°, 0.00
- 2: C1-C2-C3-C4 -179°; C7-C8-N9-O10 0°, 0.18

**CN(C)[C@H]1C(=O)N[C@@H]1c1ccc(N)cc1**

- 1: C1-N2-C4-C5 68°; N7-C8-C9-C10 142°; C11-C12-N13-H27 157°, 0.00
- 2: C1-N2-C4-C5 -170°; N7-C8-C9-C10 -40°; C11-C12-N13-H27 26°, 0.00
- 3: C1-N2-C4-C5 87°; N7-C8-C9-C10 152°; C11-C12-N13-H27 157°, 0.66
- 4: C1-N2-C4-C5 -175°; N7-C8-C9-C10 -36°; C11-C12-N13-H27 26°, 0.75